**Computed enthalpies of isomers (isolated molecules, 298.15 K)**

**C8H8N2O4 (±3 kJ/mol)**

{"isomer": "COC(=O)[C@@H]1C(=O)NC(=O)[C@H]1CC#N", "enthalpy_above_the_lowest_of_these_kj_per_mol": 0.0}
{"isomer": "CN(C(=O)O)c1ccc([N+](=O)[O-])cc1", "enthalpy_above_the_lowest_of_these_kj_per_mol": 276.5}
{"isomer": "O=C(O)CNc1ccc([N+](=O)[O-])cc1", "enthalpy_above_the_lowest_of_these_kj_per_mol": 285.2}
{"isomer": "N[C@@H](C(=O)O)c1ccc([N+](=O)[O-])cc1", "enthalpy_above_the_lowest_of_these_kj_per_mol": 289.0}
{"isomer": "O=C(O)[C@@H](C[N+](=O)[O-])c1ccncc1", "enthalpy_above_the_lowest_of_these_kj_per_mol": 297.5}
{"isomer": "O=C(O)[C@@H](Cc1ccncc1)[N+](=O)[O-]", "enthalpy_above_the_lowest_of_these_kj_per_mol": 309.8}
{"isomer": "O=C(O)[C@@H](N[N+](=O)[O-])c1ccccc1", "enthalpy_above_the_lowest_of_these_kj_per_mol": 337.0}
{"isomer": "O=C(O)N(Cc1ccccc1)[N+](=O)[O-]", "enthalpy_above_the_lowest_of_these_kj_per_mol": 341.4}
{"isomer": "Cc1ccc(N(C(=O)O)[N+](=O)[O-])cc1", "enthalpy_above_the_lowest_of_these_kj_per_mol": 347.4}
{"isomer": "O=[N+]([O-])CCc1ccc([N+](=O)[O-])cc1", "enthalpy_above_the_lowest_of_these_kj_per_mol": 581.6}
{"isomer": "O=N[C@@H](C[N+](=O)[O-])Oc1ccccc1", "enthalpy_above_the_lowest_of_these_kj_per_mol": 604.6}
{"isomer": "O=N[C@@H](COc1ccccc1)[N+](=O)[O-]", "enthalpy_above_the_lowest_of_these_kj_per_mol": 628.7}

**C10H14O2S (±2 kJ/mol)**

{"isomer": "COC(=O)c1ccc(C(C)(C)C)s1", "enthalpy_above_the_lowest_of_these_kj_per_mol": 0.0}
{"isomer": "C[S@@](=O)CCCOc1ccccc1", "enthalpy_above_the_lowest_of_these_kj_per_mol": 135.5}

**C8H15O3P (±0.9 kJ/mol)**

{"isomer": "COC[C@@H](O)/C=C/C(=O)P(C)C", "enthalpy_above_the_lowest_of_these_kj_per_mol": 0.0}
{"isomer": "COC[C@@H](O)/C=C\\C(=O)P(C)C", "enthalpy_above_the_lowest_of_these_kj_per_mol": 9.4}